## Conformers (calculated, isolated molecules, atoms numbered as in the SMILES, hydrogens last, ±0.004 eV)

### C1CC[C@H]2OCCC[C@@H]2C1

conformer	shape	relative energy (eV)
1	O5 on C4 equatorial; C8 on C9 equatorial; C3 on C4 equatorial; C10 on C9 equatorial	0.000
2	differs in other angles	0.275

### C1CC[C@H]2OCCCC[C@H]3CCCC[C@@]32CC1

conformer	shape	relative energy (eV)
1	C9 on C10 equatorial; C16 on C15 axial; C4 on C15 equatorial	0.000
2	C9 on C10 equatorial; C16 on C15 axial; C4 on C15 equatorial	0.065
3	C9 on C10 equatorial; C16 on C15 axial; C4 on C15 equatorial	0.289
4	C9 on C10 equatorial; C16 on C15 axial; C4 on C15 equatorial	0.340

### C1CC[C@H]2OCCCC[C@@H]3CCCC[C@]32CC1

conformer	shape	relative energy (eV)
1	C9 on C10 equatorial; C16 on C15 axial; C4 on C15 equatorial	0.000
2	C9 on C10 equatorial; C16 on C15 axial; C4 on C15 equatorial	0.056
3	differs in other angles	0.268